Calculated enthalpies of homolysis of CC(C)c1ccccc1C(C)C (isolated molecules, 298.15 K, from a machine-learned potential, ±0.02 eV)

bond: radicals formed, enthalpy of homolysis (eV)
C-C: [CH3] + C[CH]c1ccccc1C(C)C, 3.286
C-H: C[C](C)c1ccccc1C(C)C + [H], 3.941
C-C: C[CH]C + CC(C)c1[c]cccc1, 4.226
C-H: [CH2]C(C)c1ccccc1C(C)C + [H], 4.389
C-H: CC(C)c1[c]cccc1C(C)C + [H], 4.809
C-H: CC(C)c1c[c]ccc1C(C)C + [H], 4.881